Distorted molecules: calculated positions (Å) and forces (eV/Å, ±0.009); atoms in the order of the SMILES, hydrogens last

**CC(C)(C)CB[SiH3]**

Energy above the relaxed shape: 4.747 eV

{"atoms": ["C", "C", "C", "C", "C", "B", "Si", "H", "H", "H", "H", "H", "H", "H", "H", "H", "H", "H", "H", "H", "H", "H"],
 "positions": [[0.106, 1.213, -1.669], [-0.431, -0.167, -0.933], [-1.881, 0.175, -0.537], [-0.237, -1.468, -1.832], [0.401, -0.356, 0.298], [0.52, 0.54, 1.423], [1.531, 0.063, 3.261], [-0.428, 1.372, -2.493], [1.249, 0.982, -1.926], [-0.007, 2.014, -0.978], [-1.99, 0.837, -0.001], [-2.246, -0.872, -0.06], [-2.518, 0.364, -1.533], [0.844, -1.393, -2.261], [-0.705, -2.172, -1.435], [-0.784, -1.037, -2.671], [0.083, -1.438, 0.865], [1.617, -0.708, 0.132], [-0.097, 1.617, 1.516], [2.152, -1.209, 3.087], [2.618, 1.142, 3.398], [0.55, 0.155, 4.321]],
 "forces": [[4.044, -4.342, 3.057], [1.362, 1.923, -0.759], [0.384, -15.292, -11.335], [4.014, 10.494, -4.395], [2.351, -5.367, -0.176], [-0.167, 2.583, 4.089], [-0.036, 2.035, -2.325], [-2.035, 0.673, -3.493], [-2.374, 0.96, 0.432], [0.194, 0.624, 0.502], [-1.638, 11.864, 9.831], [0.115, 2.533, -0.847], [1.273, -0.534, 2.176], [-1.745, -1.22, 1.417], [-3.041, -6.738, 3.173], [-0.437, -1.037, -0.699], [0.636, 2.445, -1.303], [-3.03, 0.86, -0.119], [0.473, -0.651, -0.295], [0.452, -1.01, 0.289], [-0.608, -0.691, 0.204], [-0.189, -0.112, 0.576]]}

**CC#CCC(=O)/N=C/C(F)(F)F**

Energy above the relaxed shape: 11.607 eV

{"atoms": ["C", "C", "C", "C", "C", "O", "N", "C", "C", "F", "F", "F", "H", "H", "H", "H", "H", "H"],
 "positions": [[1.378, 2.116, 1.617], [0.291, 1.558, 1.054], [-1.014, 1.078, 0.455], [-1.902, 0.511, 0.1], [-1.772, -0.369, -1.082], [-2.315, -0.039, -2.059], [-1.026, -1.212, -0.783], [0.193, -1.332, -1.144], [1.215, -2.262, -0.824], [1.587, -2.927, -1.893], [0.702, -3.382, -0.216], [2.377, -1.988, 0.088], [2.174, 1.533, 1.387], [1.367, 2.275, 2.699], [1.561, 3.192, 0.962], [-2.731, -0.14, 0.902], [-2.78, 1.377, -0.149], [0.593, -0.441, -1.8]],
 "forces": [[1.719, 6.095, -0.179], [-14.172, -6.327, -6.049], [32.524, 17.564, 14.587], [-26.358, -10.419, -5.193], [-6.915, 9.054, -0.931], [-2.32, 0.297, -4.739], [10.397, -13.035, 2.614], [-0.523, 6.268, -1.576], [2.161, -7.087, 4.05], [2.156, 2.107, -2.247], [-1.031, 1.256, 1.994], [-3.185, 0.561, -3.231], [2.839, -1.627, -0.523], [-0.267, 0.267, -0.231], [-0.112, -2.413, 2.19], [2.189, 1.149, -1.359], [1.412, -1.976, -0.183], [-0.517, -1.734, 1.006]]}